## Bond lengths and angles of O=C(CF)OC(=O)CCO, computed (gas phase, atoms numbered as in the SMILES, hydrogens last)

bond: length (Å)
O1=C2: 1.189
C2-C3: 1.514
C3-F4: 1.383
C2-O5: 1.379
O5-C6: 1.382
C6=O7: 1.196
C6-C8: 1.495
C8-C9: 1.529
C9-O10: 1.410

angle: value (degrees)
O1-C2-C3: 122.5
O1-C2-O5: 121.1
C3-C2-O5: 116.3
C2-C3-F4: 111.5
C2-O5-C6: 117.1
O5-C6-O7: 121.7
O5-C6-C8: 110.7
O7-C6-C8: 127.6
C6-C8-C9: 111.2
C8-C9-O10: 112.4